Molecules relaxed and distorted: calculated positions (bohr); atoms in the order of the SMILES, hydrogens last

O=C(O)CC[C@@H](CO)c1ccc(Cl)cc1

Relaxed:
Positions:
O1 5.035 1.484 1.434
C2 3.870 -0.060 2.631
O3 4.503 -2.523 2.679
C4 1.636 0.516 4.298
C5 -0.205 2.389 3.104
C6 -2.127 1.135 1.346
C7 -3.944 3.113 0.294
O8 -5.893 2.038 -1.185
C9 -0.919 -0.349 -0.773
C10 0.664 0.824 -2.530
C11 1.763 -0.538 -4.485
C12 1.268 -3.106 -4.696
Cl13 2.640 -4.816 -7.124
C14 -0.306 -4.322 -2.989
C15 -1.389 -2.928 -1.040
H16 5.969 -2.696 1.603
H17 0.695 -1.240 4.818
H18 2.432 1.322 6.023
H19 0.878 3.827 2.093
H20 -1.239 3.359 4.600
H21 -3.255 -0.189 2.465
H22 -2.886 4.524 -0.789
H23 -4.883 4.086 1.846
H24 -5.117 1.152 -2.566
H25 1.096 2.813 -2.352
H26 3.005 0.373 -5.826
H27 -0.669 -6.320 -3.179
H28 -2.616 -3.868 0.298

0.0989 hartree higher:
Positions:
O1 5.021 1.395 1.503
C2 3.723 0.057 2.630
O3 4.454 -2.595 2.550
C4 1.628 0.537 4.323
C5 -0.222 2.335 3.193
C6 -2.070 1.139 1.263
C7 -4.067 3.028 0.356
O8 -5.878 1.963 -1.125
C9 -0.859 -0.254 -0.604
C10 0.745 0.895 -2.465
C11 1.784 -0.538 -4.450
C12 1.315 -3.122 -4.777
Cl13 2.564 -4.755 -7.138
C14 -0.371 -4.439 -3.037
C15 -1.369 -2.927 -0.915
H16 6.154 -2.760 1.585
H17 0.703 -1.115 4.885
H18 2.321 1.484 6.015
H19 0.939 3.810 2.083
H20 -1.187 3.320 4.661
H21 -3.201 -0.361 2.410
H22 -2.869 4.530 -0.875
H23 -4.699 4.138 1.691
H24 -5.215 1.108 -2.538
H25 0.993 2.828 -2.333
H26 3.078 0.336 -5.751
H27 -0.564 -6.231 -3.145
H28 -2.546 -3.794 0.291

CN(/C=C/O)CP(C)C

0.0100 hartree higher:
Positions:
C1 -0.629 0.833 -3.899
N2 -1.169 0.499 -1.221
C3 -3.645 -0.629 -0.828
C4 -5.432 -1.085 -2.566
O5 -7.786 -1.845 -2.000
C6 0.815 -0.924 0.124
P7 3.540 1.092 0.722
C8 5.448 -1.154 2.416
C9 2.287 2.990 3.268
H10 -1.894 2.195 -4.689
H11 -0.625 -0.872 -4.951
H12 1.253 1.686 -4.075
H13 -4.075 -0.933 1.180
H14 -5.145 -0.724 -4.610
H15 -7.988 -2.014 -0.212
H16 0.088 -1.523 1.887
H17 1.373 -2.586 -0.906
H18 7.138 -0.203 3.252
H19 4.377 -2.145 3.878
H20 6.196 -2.589 1.077
H21 1.599 1.751 4.861
H22 3.707 4.253 4.052
H23 0.723 4.157 2.714

Relaxed:
Positions:
C1 -0.605 0.839 -3.869
N2 -1.208 0.430 -1.232
C3 -3.627 -0.576 -0.794
C4 -5.401 -1.024 -2.539
O5 -7.814 -1.816 -2.010
C6 0.783 -0.913 0.120
P7 3.553 1.144 0.705
C8 5.467 -1.178 2.437
C9 2.263 2.955 3.363
H10 -1.956 2.156 -4.690
H11 -0.652 -0.930 -4.960
H12 1.277 1.650 -4.008
H13 -4.047 -0.914 1.183
H14 -5.127 -0.752 -4.538
H15 -7.986 -2.015 -0.216
H16 0.036 -1.540 1.940
H17 1.399 -2.613 -0.910
H18 7.084 -0.228 3.286
H19 4.388 -2.111 3.928
H20 6.184 -2.601 1.134
H21 1.612 1.720 4.881
H22 3.694 4.235 4.105
H23 0.680 4.081 2.686